## Electron affinities of radicals, computed (isolated molecules, 298.15 K, from a machine-learned potential, ±2 kJ/mol)

radical,anion,electron affinity (kJ/mol)
CC(=O)C(N)C(=O)N[CH]C(=O)O,CC(=O)C(N)C(=O)N[CH-]C(=O)O,176
[CH2]C(=O)C(N)C(=O)NCC(=O)O,[CH2-]C(=O)C(N)C(=O)NCC(=O)O,242
CC(=O)[C](N)C(=O)NCC(=O)O,CC(=O)[C-](N)C(=O)NCC(=O)O,257
CC(=O)C(N)C(=O)NCC([O])=O,CC(=O)C(N)C(=O)NCC(=O)[O-],383
CC(=O)C(N)C(=O)[N]CC(=O)O,CC(=O)C(N)C(=O)[N-]CC(=O)O,392